# Electron affinities of radicals (calculated, isolated molecules, 298.15 K, ±0.5 kcal/mol)

radical	anion	electron affinity (kcal/mol)
C[N]c1conn1	C[N-]c1conn1	40.7
CC([CH]C(N)=O)CS	CC([CH-]C(N)=O)CS	41.3
[O]CC1C=CCCC1	[O-]CC1C=CCCC1	45.1
[N-]=[N+]=CC[CH]C(=O)O	[N-]=[N+]=CC[CH-]C(=O)O	46.9
O=S(=O)([CH]S)NCF	O=S(=O)([CH-]S)NCF	53.4
CC(C[S])CC(N)=O	CC(C[S-])CC(N)=O	61.5
CN(C)C=CB([O])O	CN(C)C=CB([O-])O	64.6
CC(CS)CC([NH])=O	CC(CS)CC([NH-])=O	69.5
O=S(=O)(C[S])NCF	O=S(=O)(C[S-])NCF	70.9
[O]C(=O)C1=CCC1	O=C([O-])C1=CCC1	80.1
[N-]=[N+]=CCCC([O])=O	[N-]=[N+]=CCCC(=O)[O-]	84.7
O=S(=O)(CS)[N]CF	O=S(=O)(CS)[N-]CF	86.7